## Computed geometry and vibrations (isolated molecules, Å, at the energy minimum)

### C/N=C(\Cc1cccs1)c1ccc(C#N)cc1, C14H12N2S

29
C/N=C(\Cc1cccs1)c1ccc(C#N)cc1 C14H12N2S
C -1.717 -2.788 -0.716
N -1.282 -1.860 0.315
C -0.210 -1.190 0.143
C 0.680 -1.288 -1.078
C 0.321 -0.253 -2.108
C -0.822 0.490 -2.205
C -0.820 1.366 -3.327
C 0.327 1.274 -4.059
S 1.407 0.124 -3.390
C 0.184 -0.233 1.212
C 1.111 0.783 0.972
C 1.450 1.683 1.973
C 0.869 1.565 3.234
C 1.221 2.489 4.273
N 1.503 3.235 5.113
C -0.056 0.548 3.487
C -0.396 -0.338 2.481
H -2.764 -3.021 -0.551
H -1.603 -2.391 -1.727
H -1.153 -3.720 -0.643
H 0.594 -2.287 -1.506
H 1.721 -1.167 -0.776
H -1.632 0.417 -1.493
H -1.630 2.035 -3.574
H 0.597 1.817 -4.948
H 1.556 0.898 -0.006
H 2.159 2.476 1.781
H -0.498 0.461 4.469
H -1.115 -1.124 2.654

Frequencies (harmonic, cm-1): 19, 30, 47, 65, 90, 104, 121, 182, 187, 203, 248, 285, 320, 385, 405, 410, 474, 476, 526, 539, 555, 562, 572, 635, 656, 706, 711, 738, 758, 796, 812, 846, 856, 866, 871, 916, 930, 980, 1002, 1019, 1039, 1060, 1089, 1096, 1109, 1130, 1137, 1161, 1197, 1208, 1222, 1266, 1316, 1320, 1336, 1351, 1395, 1433, 1436, 1483, 1485, 1503, 1529, 1545, 1580, 1604, 1656, 1690, 2279, 3018, 3055, 3086, 3094, 3132, 3194, 3203, 3205, 3212, 3221, 3225, 3256
Zero-point energy: 140.8 kcal/mol
Entropy at 298.15 K (vibrations below 60 cm^-1 counted as 60): 528.6 J/(mol K)
Rotational constants (GHz): 0.721, 0.235, 0.194

### C/N=C(\Cc1cccs1)c1ccccc1, C13H13NS

28
C/N=C(\Cc1cccs1)c1ccccc1 C13H13NS
C 1.909 -1.570 1.988
N 0.584 -0.990 1.850
C 0.407 -0.016 1.044
C 1.503 0.600 0.197
C 1.577 -0.041 -1.161
C 1.034 -1.225 -1.575
C 1.323 -1.522 -2.937
C 2.078 -0.556 -3.534
S 2.440 0.717 -2.444
C -0.965 0.543 0.913
C -1.930 0.244 1.879
C -3.217 0.748 1.768
C -3.564 1.552 0.685
C -2.614 1.850 -0.283
C -1.320 1.352 -0.168
H 2.524 -0.951 2.645
H 1.811 -2.547 2.454
H 2.430 -1.690 1.036
H 1.319 1.670 0.092
H 2.458 0.495 0.712
H 0.440 -1.854 -0.928
H 0.979 -2.408 -3.447
H 2.435 -0.519 -4.548
H -1.647 -0.387 2.709
H -3.951 0.515 2.526
H -4.568 1.943 0.598
H -2.877 2.466 -1.131
H -0.599 1.580 -0.941

Frequencies (harmonic, cm-1): 21, 33, 49, 86, 98, 141, 173, 205, 247, 275, 362, 394, 410, 421, 475, 497, 542, 572, 621, 628, 650, 705, 708, 754, 757, 766, 820, 849, 862, 866, 915, 928, 944, 995, 1010, 1014, 1022, 1050, 1060, 1088, 1095, 1104, 1112, 1136, 1160, 1173, 1200, 1206, 1265, 1319, 1326, 1347, 1357, 1395, 1434, 1480, 1483, 1485, 1503, 1529, 1533, 1580, 1626, 1649, 1689, 3015, 3056, 3082, 3094, 3127, 3180, 3188, 3197, 3207, 3207, 3215, 3225, 3255
Zero-point energy: 141.9 kcal/mol
Entropy at 298.15 K (vibrations below 60 cm^-1 counted as 60): 489.5 J/(mol K)
Rotational constants (GHz): 0.876, 0.355, 0.288

### C/N=C(/Cc1cccs1)c1ccco1, C11H11NOS

25
C/N=C(/Cc1cccs1)c1ccco1 C11H11NOS
C 0.424 -3.258 -0.438
N 1.103 -2.036 -0.819
C 0.471 -0.926 -0.848
C 1.253 0.308 -1.245
C 1.461 1.234 -0.085
C 0.901 2.462 0.131
C 1.309 3.055 1.359
C 2.171 2.259 2.056
S 2.487 0.794 1.227
C -0.935 -0.707 -0.496
C -1.864 -1.359 0.266
C -3.047 -0.563 0.242
C -2.759 0.511 -0.534
O -1.487 0.447 -0.988
H -0.586 -3.330 -0.850
H 0.357 -3.327 0.650
H 1.012 -4.102 -0.787
H 2.202 -0.040 -1.646
H 0.723 0.855 -2.024
H 0.216 2.918 -0.568
H 0.981 4.023 1.704
H 2.637 2.455 3.006
H -1.720 -2.278 0.801
H -3.982 -0.763 0.734
H -3.327 1.367 -0.848

Frequencies (harmonic, cm-1): 21, 31, 48, 66, 157, 188, 217, 238, 268, 291, 328, 394, 486, 531, 547, 573, 607, 615, 646, 689, 707, 754, 761, 777, 836, 846, 870, 890, 900, 908, 912, 935, 1040, 1048, 1064, 1077, 1098, 1104, 1119, 1151, 1186, 1196, 1217, 1255, 1280, 1313, 1326, 1397, 1417, 1433, 1474, 1482, 1498, 1516, 1525, 1579, 1611, 1688, 3009, 3069, 3077, 3127, 3127, 3208, 3223, 3253, 3264, 3288, 3294
Zero-point energy: 123.0 kcal/mol
Entropy at 298.15 K (vibrations below 60 cm^-1 counted as 60): 470.3 J/(mol K)
Rotational constants (GHz): 0.921, 0.488, 0.376

### C/N=C(\Cc1cccs1)c1ccco1, C11H11NOS

25
C/N=C(\Cc1cccs1)c1ccco1 C11H11NOS
C 1.804 1.135 -2.050
N 1.660 1.168 -0.606
C 0.500 1.028 -0.091
C -0.795 0.831 -0.848
C -1.082 -0.630 -1.058
C -0.223 -1.689 -0.968
C -0.846 -2.935 -1.265
C -2.167 -2.798 -1.573
S -2.659 -1.158 -1.501
C 0.418 1.023 1.368
C 1.368 1.069 2.343
C 0.670 1.016 3.585
C -0.650 0.939 3.274
O -0.825 0.942 1.929
H 2.810 0.797 -2.286
H 1.698 2.145 -2.452
H 1.091 0.480 -2.553
H -1.609 1.285 -0.284
H -0.737 1.346 -1.807
H 0.815 -1.580 -0.691
H -0.336 -3.886 -1.244
H -2.876 -3.565 -1.832
H 2.427 1.132 2.173
H 1.088 1.029 4.576
H -1.545 0.876 3.863

Frequencies (harmonic, cm-1): 17, 22, 44, 56, 103, 161, 164, 201, 255, 284, 373, 410, 470, 474, 520, 572, 607, 616, 675, 705, 708, 753, 758, 804, 840, 847, 867, 893, 898, 904, 916, 948, 1013, 1038, 1061, 1090, 1095, 1107, 1134, 1139, 1162, 1188, 1222, 1260, 1266, 1325, 1354, 1396, 1421, 1437, 1481, 1484, 1496, 1526, 1530, 1579, 1623, 1688, 3018, 3061, 3088, 3108, 3122, 3206, 3224, 3255, 3262, 3279, 3292
Zero-point energy: 122.8 kcal/mol
Entropy at 298.15 K (vibrations below 60 cm^-1 counted as 60): 480.0 J/(mol K)
Rotational constants (GHz): 0.949, 0.426, 0.348

### C/N=C(\Cc1ccncc1)C(=O)O, C9H10N2O2

23
C/N=C(\Cc1ccncc1)C(=O)O C9H10N2O2
C 0.908 2.146 -1.329
N -0.151 2.229 -0.346
C -0.957 1.264 -0.152
C -1.008 -0.079 -0.830
C -0.076 -1.050 -0.146
C 1.156 -1.386 -0.697
C 1.984 -2.269 -0.015
N 1.673 -2.823 1.158
C 0.487 -2.496 1.679
C -0.413 -1.627 1.077
C -1.971 1.499 0.954
O -2.792 0.677 1.264
O -1.860 2.684 1.544
H 0.724 1.418 -2.119
H 1.051 3.128 -1.770
H 1.830 1.872 -0.814
H -2.030 -0.446 -0.765
H -0.737 0.018 -1.880
H 1.469 -0.979 -1.649
H 2.944 -2.547 -0.433
H 0.244 -2.955 2.628
H -1.361 -1.402 1.547
H -1.114 3.124 1.093

Frequencies (harmonic, cm-1): 24, 58, 64, 94, 107, 200, 221, 241, 272, 384, 402, 431, 457, 496, 538, 602, 654, 678, 752, 758, 776, 807, 827, 879, 897, 924, 985, 1008, 1010, 1041, 1094, 1103, 1114, 1150, 1161, 1200, 1231, 1245, 1268, 1298, 1337, 1372, 1430, 1446, 1448, 1480, 1490, 1517, 1531, 1610, 1644, 1714, 1827, 3036, 3080, 3108, 3136, 3138, 3169, 3178, 3189, 3202, 3570
Zero-point energy: 114.5 kcal/mol
Entropy at 298.15 K (vibrations below 60 cm^-1 counted as 60): 455.3 J/(mol K)
Rotational constants (GHz): 1.325, 0.556, 0.442

### C/N=C(/Cc1ccncc1)C1CCC1, C12H16N2

30
C/N=C(/Cc1ccncc1)C1CCC1 C12H16N2
C -1.836 1.332 -2.451
N -1.900 0.167 -1.583
C -0.857 -0.163 -0.926
C -0.968 -1.359 -0.013
C -0.731 -0.989 1.430
C 0.091 -1.745 2.259
C 0.271 -1.355 3.580
N -0.301 -0.278 4.122
C -1.093 0.442 3.322
C -1.336 0.133 1.990
C 0.460 0.570 -0.976
C 1.235 0.643 -2.320
C 2.543 0.577 -1.506
C 1.737 -0.028 -0.338
H -1.423 1.049 -3.421
H -2.847 1.697 -2.614
H -1.227 2.145 -2.049
H -0.254 -2.130 -0.307
H -1.971 -1.766 -0.136
H 0.594 -2.626 1.882
H 0.910 -1.934 4.236
H -1.554 1.312 3.770
H -1.990 0.759 1.397
H 0.315 1.586 -0.596
H 1.080 -0.266 -2.902
H 1.068 1.508 -2.957
H 2.902 1.575 -1.262
H 3.365 -0.009 -1.910
H 1.984 0.270 0.678
H 1.734 -1.116 -0.397

Frequencies (harmonic, cm-1): 23, 48, 50, 76, 126, 150, 176, 222, 258, 288, 305, 340, 385, 420, 488, 524, 557, 613, 678, 692, 739, 758, 795, 814, 849, 889, 890, 919, 945, 954, 966, 982, 1005, 1009, 1029, 1043, 1056, 1092, 1096, 1109, 1133, 1153, 1198, 1208, 1228, 1243, 1246, 1249, 1261, 1262, 1275, 1281, 1287, 1323, 1357, 1376, 1436, 1446, 1474, 1484, 1490, 1492, 1516, 1519, 1531, 1609, 1647, 1699, 3014, 3035, 3048, 3058, 3067, 3070, 3085, 3106, 3120, 3125, 3127, 3138, 3168, 3170, 3187, 3190
Zero-point energy: 162.2 kcal/mol
Entropy at 298.15 K (vibrations below 60 cm^-1 counted as 60): 479.3 J/(mol K)
Rotational constants (GHz): 1.141, 0.458, 0.382